Electron affinities of radicals, computed (gas phase, 298.15 K, ±0.5 kcal/mol)

{"radical": "[NH]N=CC=O", "anion": "[NH-]N=CC=O", "electron_affinity_kcal_per_mol": 59.7}
{"radical": "[CH2]S(=O)(=O)c1coc(C(C)C)n1", "anion": "[CH2-]S(=O)(=O)c1coc(C(C)C)n1", "electron_affinity_kcal_per_mol": 55.5}